Calculated heats of reaction (isolated molecules, 298.15 K, ±3 kJ/mol)

| reaction | type | reaction enthalpy (kJ/mol) |
| --- | --- | --- |
| CCCNC(=O)C(N)C(F)(F)F + C -> CC(N)C(F)(F)F + CCCNC=O | exchange of groups with methane | 19 |
| CCCNC(=O)C(N)C(F)(F)F + C -> CCC + CNC(=O)C(N)C(F)(F)F | exchange of groups with methane | 20 |
| CCCNC(=O)C(N)C(N)=O + O -> CCCN + NC(=O)C(N)C(=O)O | hydrolysis of the C(=O)-N bond | 42 |
| CCCNC(=O)C(N)C(N)=O + ClCl -> CC(Cl)CNC(=O)C(N)C(N)=O + Cl | chlorination of a saturated carbon | -133 |
| CCCNC(=O)C(N)C=O + O -> CCCNC(=O)C(N)C(O)O | hydration of the carbonyl group | -43 |
| CCCNC(=O)C(N)C=O + NO -> CCCNC(=O)C(N)C=NO + O | oxime formation | -46 |
| CCCNC(=O)C(N)CC(C)=O + [H][H] -> CCCNC(=O)C(N)CC(C)O | hydrogenation of the C=O bond | -58 |
| CCCNC(=O)C(N)CC(C)=O + C -> CC=O + CCCNC(=O)C(N)CC | exchange of groups with methane | 52 |
| CCCNC(=O)C(N)F + ClCl -> CCC(Cl)NC(=O)C(N)F + Cl | chlorination of a saturated carbon | -131 |
| CCCNC(=O)C(N)F + O -> CCCN + NC(F)C(=O)O | hydrolysis of the C(=O)-N bond | 38 |
| CCCNC(=O)C(N)O + C -> CC(N)O + CCCNC=O | exchange of groups with methane | 47 |
| CCCNC(=O)C(N)O -> CCCNC(=O)C(N)=O + [H][H] | loss of hydrogen from the alcohol | 7 |
| CCCNC(=O)C(N)S + O -> CCCN + NC(S)C(=O)O | hydrolysis of the C(=O)-N bond | 39 |
| CCCNC(=O)C(N)S + C -> CC(N)S + CCCNC=O | exchange of groups with methane | 36 |
| CCCNC(=O)C(N)S(C)(=O)=O + ClCl -> CC(Cl)CNC(=O)C(N)S(C)(=O)=O + Cl | chlorination of a saturated carbon | -129 |
| CCCNC(=O)C(N)S(C)(=O)=O + O -> CCCN + CS(=O)(=O)C(N)C(=O)O | hydrolysis of the C(=O)-N bond | 52 |
| CCCNC(=O)C(N)c1ccccc1 + ClCl -> CCCNC(=O)C(N)c1ccc(Cl)cc1 + Cl | chlorination of the aromatic ring | -123 |
| CCCNC(=O)C(N)c1ccccc1 + O -> CCCN + NC(C(=O)O)c1ccccc1 | hydrolysis of the C(=O)-N bond | 40 |
| CCCNC(=O)CN + O -> CCCN + NCC(=O)O | hydrolysis of the C(=O)-N bond | 34 |
| CCCNC(=O)CN + C -> CCCNC(C)=O + CN | exchange of groups with methane | 26 |
| CCNC(=O)C(C)N + ClCl -> CC(Cl)NC(=O)C(C)N + Cl | chlorination of a saturated carbon | -134 |
| CCNC(=O)C(C)N + O -> CC(N)C(=O)O + CCN | hydrolysis of the C(=O)-N bond | 36 |
| CCNC(=O)C(N)C#N + O -> CCN + N#CC(N)C(=O)O | hydrolysis of the C(=O)-N bond | 43 |
| CCNC(=O)C(N)C#N + ClCl -> CCNC(=O)C(N)(Cl)C#N + Cl | chlorination of a saturated carbon | -119 |